Geometry and vibrations of COC(=O)CSSCOC(F)(F)F, C5H7F3O3S2 (calculated, isolated molecules, Å, at the energy minimum):

20
C5H7F3O3S2
F 0.7076 -0.4870 2.6750
S 0.7872 0.5310 -2.8206
C -2.2687 0.6137 1.1563
O 0.7839 -0.9826 0.5791
H -3.2526 0.4381 0.7301
H 2.3400 -2.0202 -0.3235
F 1.9116 -2.1725 2.0821
C 1.4894 -0.9563 1.7193
H -1.8014 -0.3366 1.3955
F 2.5767 -0.1855 1.6400
O -1.4497 1.3371 0.2256
H -2.3345 1.2448 2.0342
H 0.8136 -1.8468 -1.2457
S 2.2292 0.0613 -1.4699
C -1.2176 0.6881 -0.9188
H -1.0127 2.0163 -2.5609
H 0.1853 2.2845 -1.2829
C 1.5237 -1.3522 -0.5921
C -0.3566 1.5254 -1.8394
O -1.6542 -0.4005 -1.1835

Vibrational wavenumbers, cm⁻¹: 24, 31, 44, 60, 76, 87, 148, 158, 181, 201, 260, 298, 304, 335, 399, 442, 488, 527, 577, 601, 634, 664, 711, 725, 779, 847, 900, 909, 949, 1038, 1059, 1171, 1186, 1198, 1212, 1227, 1230, 1297, 1317, 1336, 1358, 1437, 1473, 1478, 1496, 1507, 1800, 3062, 3072, 3084, 3144, 3159, 3174, 3189
Zero-point energy: 83.0 kcal/mol
Entropy at 298.15 K (vibrations below 60 cm^-1 counted as 60): 510.6 J/(mol K)
Rotational constants (GHz): 0.774, 0.516, 0.357